Geometry (calculated, gas phase, Å, at the energy minimum)

13
C6H4FNO
H -0.633 -1.136 -2.611
N -1.064 1.534 0.319
H -1.568 0.792 -1.535
C -0.293 1.354 1.359
O 0.807 -2.293 -1.812
C 0.766 -0.575 0.501
C -0.930 0.643 -0.672
H 1.225 0.278 2.436
F -0.426 2.240 2.341
H 1.464 -1.398 0.547
C -0.039 -0.418 -0.633
C 0.049 -1.352 -1.771
C 0.641 0.332 1.531
SMILES: O=Cc1ccc(F)nc1

14
C6H5NOS
C 1.249 1.538 -1.568
N -0.803 -1.346 -0.379
H -2.083 -3.004 0.940
H -0.095 -0.708 -2.200
O 1.833 2.538 -1.215
H 0.951 1.773 1.124
C -0.852 -1.087 0.926
C -0.238 0.024 1.526
H 1.232 1.236 -2.629
C 0.457 0.899 0.723
H -0.317 0.177 2.593
C 0.521 0.645 -0.651
C -0.123 -0.482 -1.141
S -1.733 -2.204 1.953
SMILES: O=Cc1ccc(S)nc1

23
C11H8N2O2
N -1.717 -0.769 -4.175
C 0.486 0.114 0.963
C 1.662 0.483 3.474
H 1.045 2.531 3.282
C -1.327 0.549 -0.716
C 0.468 -0.900 -1.323
H 0.021 2.209 1.065
C -1.870 0.337 -1.974
C 1.056 1.552 2.823
C -0.132 -0.078 -0.363
H 2.144 -1.606 3.375
H -2.794 0.789 -2.294
H 1.098 -1.936 1.171
O -1.059 -1.442 -4.940
O -2.811 -0.273 -4.420
H 2.116 0.626 4.444
C -1.168 -0.507 -2.818
C 1.098 -0.954 1.624
H 1.409 -1.389 -1.108
C 0.471 1.369 1.577
C 1.681 -0.770 2.872
N -0.038 -1.116 -2.536
H -1.839 1.182 -0.004
SMILES: O=[N+]([O-])c1ccc(-c2ccccc2)cn1

23
C11H8N2O2
C 0.203 -2.213 0.093
C -0.609 2.448 -0.540
C -1.243 -2.128 2.463
C -0.065 -3.387 0.785
N 0.631 3.915 -2.082
H 2.176 1.746 -2.328
C 0.449 2.627 -1.419
H 0.281 -4.332 0.392
C -0.984 -0.954 1.768
C 1.124 0.400 -1.003
H 0.742 -2.263 -0.843
C -0.784 -3.347 1.974
N -0.817 1.295 0.089
H 1.809 -0.423 -1.137
C 0.026 0.276 -0.141
H -1.344 -0.004 2.134
H -0.990 -4.260 2.514
O 1.604 4.041 -2.812
C 1.343 1.597 -1.660
H -1.297 3.258 -0.346
O -0.201 4.784 -1.866
C -0.251 -0.985 0.580
H -1.804 -2.092 3.386
SMILES: O=[N+]([O-])c1ccc(-c2ccccc2)nc1